# Dissociation curves (computed, gas phase, molecules kept rigid in the shapes that they have in contact, zero with the same shapes far apart, ±0.1 kcal/mol)

## C=C[SiH2]OC and acetylene, C#C, O···H

| distance (Å) | energy (kcal/mol) |
| --- | --- |
| 1.75 | -0.9 |
| 1.95 | -3.0 |
| 2.15 | -3.5 |
| 2.35 | -3.3 |
| 2.55 | -2.8 |
| 2.85 | -2.1 |
| 3.15 | -1.5 |
| 3.65 | -0.9 |
| 4.15 | -0.6 |
| 5.15 | -0.3 |
| 6.15 | -0.1 |
| 8.15 | 0.0 |

## C=COCBr and uracil, O=c1cc[nH]c(=O)[nH]1, Br···O

| distance (Å) | energy (kcal/mol) |
| --- | --- |
| 3.28 | -5.2 |
| 3.48 | -7.0 |
| 3.68 | -7.5 |
| 3.88 | -7.2 |
| 4.08 | -6.4 |
| 4.38 | -5.1 |
| 4.68 | -3.8 |
| 5.18 | -2.3 |
| 5.68 | -1.4 |
| 6.68 | -0.6 |
| 7.68 | -0.3 |
| 9.68 | -0.1 |

## S=CCCCl and thiophene, c1ccsc1, Cl···S

| distance (Å) | energy (kcal/mol) |
| --- | --- |
| 3.61 | -3.2 |
| 3.81 | -4.7 |
| 4.01 | -5.0 |
| 4.21 | -4.8 |
| 4.41 | -4.3 |
| 4.71 | -3.5 |
| 5.01 | -2.8 |
| 5.51 | -1.8 |
| 6.01 | -1.1 |
| 7.01 | -0.4 |
| 8.01 | -0.2 |
| 10.01 | 0.0 |

## O[C@@H]([SiH3])Cl and benzonitrile, N#Cc1ccccc1, H···N

| distance (Å) | energy (kcal/mol) |
| --- | --- |
| 1.73 | -2.9 |
| 1.93 | -5.6 |
| 2.13 | -6.2 |
| 2.33 | -5.9 |
| 2.53 | -5.2 |
| 2.83 | -4.1 |
| 3.13 | -3.2 |
| 3.63 | -2.0 |
| 4.13 | -1.3 |
| 5.13 | -0.6 |
| 6.13 | -0.3 |
| 8.13 | -0.1 |